**Electron affinities of radicals, calculated (isolated molecules, 298.15 K, from a machine-learned potential, ±2 kJ/mol)**

| radical | anion | electron affinity (kJ/mol) |
| --- | --- | --- |
| CC(C)C[CH]S(C)(=O)=O | CC(C)C[CH-]S(C)(=O)=O | 193 |
| [CH2]S(=O)(=O)CCC(C)C | [CH2-]S(=O)(=O)CCC(C)C | 217 |
| C=CCOC(=O)[C](N)S | C=CCOC(=O)[C-](N)S | 136 |
| C=CCOC(=O)C(N)[S] | C=CCOC(=O)C(N)[S-] | 253 |
| [O]N=Cc1ccn[nH]1 | [O-]N=Cc1ccn[nH]1 | 230 |
| ON=CC1=CC=N[N]1 | ON=Cc1ccn[n-]1 | 302 |